# Proton affinities (computed, isolated molecules, 298.15 K, from a machine-learned potential, ±0.6 kcal/mol)

## O=[N+]([O-])OC1CC(Cc2ccccc2)CO1

| ion formed | atom | proton affinity (kcal/mol) |
| --- | --- | --- |
| O=[N+]([O-])OC1CC(Cc2ccccc2)C[OH+]1 | O | 198.2 |

## O=[N+]([O-])OC1CC([N+](=O)[O-])CO1

| ion formed | atom | proton affinity (kcal/mol) |
| --- | --- | --- |
| O=[N+]([O-])OC1CC([N+](=O)[O-])C[OH+]1 | O | 182.8 |